Reaction enthalpies from bond strengths (calculated, isolated molecules, 298.15 K, bond dissociation enthalpies in kJ/mol, ±2 kJ/mol)

Cc1ncc(C(F)(F)F)cn1 + [H][H] → FC(F)(F)c1cncnc1 + C; broken C-C in Cc1ncc(C(F)(F)F)cn1 434.8, H-H in [H][H] 435.4; formed C-H in FC(F)(F)c1cncnc1 458.7, C-H in C 438.0; ΔH 870.2 - 896.7 = -26.5 kJ/mol